Conformers (computed, gas phase, atoms numbered as in the SMILES, hydrogens last, machine-learned potential, ±0.4 kJ/mol):

**O/N=C/c1cc(Cl)ccn1**

conformer	shape	energy above the lowest (kJ/mol)
1	H11-O1-N2-C3 180°; N2-C3-C4-C5 0°	0.0
2	H11-O1-N2-C3 180°; N2-C3-C4-C5 -179°	15.2

**O/N=C\c1cc(Cl)ccn1**

conformer	shape	energy above the lowest (kJ/mol)
1	H11-O1-N2-C3 0°; N2-C3-C4-C5 179°; hydrogen bond O1-H···N10 1.75 Å	0.0
2	H11-O1-N2-C3 180°; N2-C3-C4-C5 0°	2.8
3	H11-O1-N2-C3 178°; N2-C3-C4-C5 -159°	23.3

**O/N=C\c1cc(F)c(SC2CCCCC2)c2cnnnc12**

conformer	shape	energy above the lowest (kJ/mol)
1	H22-O1-N2-C3 -180°; N2-C3-C4-C5 -5°; C6-C8-S9-C10 63°; C8-S9-C10-C11 -176°; S9 on C10 equatorial	0.0
2	H22-O1-N2-C3 179°; N2-C3-C4-C5 2°; C6-C8-S9-C10 56°; C8-S9-C10-C11 176°; S9 on C10 equatorial	0.2
3	H22-O1-N2-C3 -180°; N2-C3-C4-C5 -3°; C6-C8-S9-C10 55°; C8-S9-C10-C11 175°; S9 on C10 equatorial	0.2
4	H22-O1-N2-C3 180°; N2-C3-C4-C5 2°; C6-C8-S9-C10 -89°; C8-S9-C10-C11 -67°; S9 on C10 equatorial	2.8

**O/N=C/c1cc(F)ccc1Cl**

conformer	shape	energy above the lowest (kJ/mol)
1	H12-O1-N2-C3 -180°; N2-C3-C4-C5 0°	0.0
2	H12-O1-N2-C3 -180°; N2-C3-C4-C5 179°	15.1

**O/N=C/c1cc(/N=C/N2CCC(OC(F)(F)F)CC2)ccc1Br**

conformer	shape	energy above the lowest (kJ/mol)
1	H24-O1-N2-C3 179°; N2-C3-C4-C5 0°; C5-C6-N7-C8 -42°; N7-C8-N9-C10 7°; C11-C12-O13-C14 -110°	0.0
2	H24-O1-N2-C3 180°; N2-C3-C4-C5 4°; C5-C6-N7-C8 -42°; N7-C8-N9-C10 160°; C11-C12-O13-C14 -133°	0.5
3	H24-O1-N2-C3 -179°; N2-C3-C4-C5 9°; C5-C6-N7-C8 -43°; N7-C8-N9-C10 -167°; C11-C12-O13-C14 -71°	4.0
4	H24-O1-N2-C3 -179°; N2-C3-C4-C5 10°; C5-C6-N7-C8 -139°; N7-C8-N9-C10 -159°; C11-C12-O13-C14 -69°	5.3

**O/N=C/c1cc(/N=C\N2CCC(OC(F)(F)F)CC2)ccc1Br**

conformer	shape	energy above the lowest (kJ/mol)
1	H24-O1-N2-C3 -180°; N2-C3-C4-C5 19°; C5-C6-N7-C8 -63°; N7-C8-N9-C10 169°; C11-C12-O13-C14 -113°	0.0
2	H24-O1-N2-C3 180°; N2-C3-C4-C5 17°; C5-C6-N7-C8 -60°; N7-C8-N9-C10 170°; C11-C12-O13-C14 -132°	0.1
3	H24-O1-N2-C3 -177°; N2-C3-C4-C5 20°; C5-C6-N7-C8 -62°; N7-C8-N9-C10 -12°; C11-C12-O13-C14 -112°	1.8
4	H24-O1-N2-C3 179°; N2-C3-C4-C5 -11°; C5-C6-N7-C8 86°; N7-C8-N9-C10 15°; C11-C12-O13-C14 -105°	5.6
5	H24-O1-N2-C3 -179°; N2-C3-C4-C5 -6°; C5-C6-N7-C8 117°; N7-C8-N9-C10 -3°; C11-C12-O13-C14 136°	7.5